Enthalpies of isomers of C12H17N5O2 (calculated, gas phase, 298.15 K, ±1.2 kJ/mol)

isomer: ΔH relative to the lowest isomer listed (kJ/mol)
C#CCN(c1nnc[nH]1)[C@@H]1CC[C@H](C)CN1C(=O)O: 0
C#CCN(c1nnc[nH]1)[C@@H]1CC[C@@H](C)CN1C(=O)O: 5